**Conformers (calculated, gas phase, atoms numbered as in the SMILES, hydrogens last, from a machine-learned potential, ±0.1 kcal/mol)**

C=C(CO/C=C\CC)Cc1ccccc1

| conformer | shape | ΔE (kcal/mol) |
| --- | --- | --- |
| 1 | C1-C2-C3-O4 132°; C2-C3-O4-C5 -66°; C3-O4-C5-C6 164°; C5-C6-C7-C8 114°; C1-C2-C9-C10 122° | 0.00 |
| 2 | C1-C2-C3-O4 127°; C2-C3-O4-C5 -64°; C3-O4-C5-C6 152°; C5-C6-C7-C8 -121°; C1-C2-C9-C10 -8° | 0.15 |
| 3 | C1-C2-C3-O4 130°; C2-C3-O4-C5 168°; C3-O4-C5-C6 -165°; C5-C6-C7-C8 124°; C1-C2-C9-C10 124° | 0.21 |
| 4 | C1-C2-C3-O4 130°; C2-C3-O4-C5 162°; C3-O4-C5-C6 162°; C5-C6-C7-C8 -117°; C1-C2-C9-C10 124° | 0.43 |
| 5 | C1-C2-C3-O4 -9°; C2-C3-O4-C5 -78°; C3-O4-C5-C6 164°; C5-C6-C7-C8 -117°; C1-C2-C9-C10 113° | 0.69 |

NCC(=O)/C=C(/O)S

| conformer | shape | ΔE (kcal/mol) |
| --- | --- | --- |
| 1 | H9-N1-C2-C3 57°; N1-C2-C3-O4 -1°; C2-C3-C5-C6 180°; C5-C6-O7-H14 -179°; C5-C6-S8-H15 0° | 0.00 |
| 2 | H9-N1-C2-C3 -55°; N1-C2-C3-O4 0°; C2-C3-C5-C6 -180°; C5-C6-O7-H14 0°; C5-C6-S8-H15 0° | 0.55 |
| 3 | H9-N1-C2-C3 -30°; N1-C2-C3-O4 17°; C2-C3-C5-C6 -178°; C5-C6-O7-H14 180°; C5-C6-S8-H15 0° | 0.94 |
| 4 | H9-N1-C2-C3 166°; N1-C2-C3-O4 159°; C2-C3-C5-C6 -180°; C5-C6-O7-H14 0°; C5-C6-S8-H15 1° | 1.51 |